# Conformers, calculated (gas phase, atoms numbered as in the SMILES, hydrogens last, ±0.1 kcal/mol)

## CC(C)[C@@H]1CCC[C@@H](Cc2ccc(B(O)O)nc2N)C1

conformer,shape,energy above the lowest (kcal/mol)
1,C1-C2-C4-C5 -67°; C7-C8-C9-C10 -68°; C8-C9-C10-C11 -78°; C12-C13-B14-O15 0°; C13-B14-O15-H40 180°; C2 on C4 equatorial; C9 on C8 axial; hydrogen bond O16-H···N17 2.23 Å,0.00
2,C1-C2-C4-C5 72°; C7-C8-C9-C10 -176°; C8-C9-C10-C11 -104°; C12-C13-B14-O15 0°; C13-B14-O15-H40 0°; C2 on C4 equatorial; C9 on C8 axial; hydrogen bond O16-H···N17 2.18 Å,1.36
3,C1-C2-C4-C5 -179°; C7-C8-C9-C10 -65°; C8-C9-C10-C11 104°; C12-C13-B14-O15 180°; C13-B14-O15-H40 180°; C2 on C4 equatorial; C9 on C8 axial,7.46
4,C1-C2-C4-C5 54°; C7-C8-C9-C10 -171°; C8-C9-C10-C11 76°; C12-C13-B14-O15 178°; C13-B14-O15-H40 180°; C2 on C4 equatorial; C9 on C8 axial,7.99
5,C1-C2-C4-C5 65°; C7-C8-C9-C10 -179°; C8-C9-C10-C11 64°; C12-C13-B14-O15 179°; C13-B14-O15-H40 180°; C2 on C4 equatorial; C9 on C8 axial,8.00

## Nc1ccc(CC(=O)/C=C/OC(F)(F)F)cc1

conformer,shape,energy above the lowest (kcal/mol)
1,H18-N1-C2-C3 -156°; C4-C5-C6-C7 118°; C5-C6-C7-O8 119°; C6-C7-C9-C10 179°; C9-C10-O11-C12 179°,0.00
2,H18-N1-C2-C3 157°; C4-C5-C6-C7 119°; C5-C6-C7-O8 120°; C6-C7-C9-C10 -178°; C9-C10-O11-C12 179°,0.01
3,H18-N1-C2-C3 -26°; C4-C5-C6-C7 131°; C5-C6-C7-O8 108°; C6-C7-C9-C10 6°; C9-C10-O11-C12 -174°,0.37
4,H18-N1-C2-C3 26°; C4-C5-C6-C7 -127°; C5-C6-C7-O8 -105°; C6-C7-C9-C10 -1°; C9-C10-O11-C12 -179°,0.38

## Nc1ccc(CC(=O)/C=C\OC(F)(F)F)cc1

conformer,shape,energy above the lowest (kcal/mol)
1,H18-N1-C2-C3 156°; C4-C5-C6-C7 50°; C5-C6-C7-O8 -107°; C6-C7-C9-C10 13°; C9-C10-O11-C12 -172°,0.00
2,H18-N1-C2-C3 -27°; C4-C5-C6-C7 131°; C5-C6-C7-O8 105°; C6-C7-C9-C10 -10°; C9-C10-O11-C12 168°,0.02
3,H18-N1-C2-C3 27°; C4-C5-C6-C7 -46°; C5-C6-C7-O8 107°; C6-C7-C9-C10 -10°; C9-C10-O11-C12 165°,0.03

## C[C@@]1(F)OC[C@H]([N+](=O)[O-])C[C@@H]1OC(F)(F)F

conformer,shape,energy above the lowest (kcal/mol)
1,C5-C6-N7-O8 101°; C10-C11-O12-C13 107°; C11-O12-C13-F14 -56°; C1 on C2 equatorial; F3 on C2 axial; N7 on C6 equatorial; O12 on C11 equatorial,0.00
2,C5-C6-N7-O8 113°; C10-C11-O12-C13 107°; C11-O12-C13-F14 62°; C1 on C2 equatorial; F3 on C2 axial; N7 on C6 equatorial; O12 on C11 equatorial,0.01